**Calculated conformers of N[C@]12C[C@@H](Br)[C@H](C(=O)NC3(S)CCCC3)[C@H]1[C@@](N)(F)S[C@H]2CO (isolated molecules, atoms numbered as in the SMILES, hydrogens last, from a machine-learned potential, ±0.1 kcal/mol)**

| conformer | shape | energy above the lowest (kcal/mol) |
| --- | --- | --- |
| 1 | H24-N1-C2-C3 60°; C4-C6-C7-O8 -27°; C6-C7-N9-C10 159°; C7-N9-C10-S11 -62°; N9-C10-S11-H31 68° | 0.00 |
| 2 | H24-N1-C2-C3 173°; C4-C6-C7-O8 -135°; C6-C7-N9-C10 -180°; C7-N9-C10-S11 64°; N9-C10-S11-H31 -62° | 1.58 |
| 3 | H24-N1-C2-C3 58°; C4-C6-C7-O8 -27°; C6-C7-N9-C10 171°; C7-N9-C10-S11 -171°; N9-C10-S11-H31 -67° | 2.30 |
| 4 | H24-N1-C2-C3 60°; C4-C6-C7-O8 -118°; C6-C7-N9-C10 -176°; C7-N9-C10-S11 62°; N9-C10-S11-H31 -64°; hydrogen bond N18-H···O8 2.20 Å | 2.39 |
| 5 | H24-N1-C2-C3 167°; C4-C6-C7-O8 -135°; C6-C7-N9-C10 178°; C7-N9-C10-S11 178°; N9-C10-S11-H31 -75° | 4.23 |